Conformers of CN[C@]1(CCO)[C@H]2CNCC[C@@H]2CC[C@H]1F (calculated, gas phase, atoms numbered as in the SMILES, hydrogens last, ±0.1 kcal/mol)

{"conformer": "1", "shape": "C1-N2-C3-C4 177°; N2-C3-C4-C5 65°; C3-C4-C5-O6 -62°; C4-C5-O6-H25 47°; N2 on C3 equatorial; C4 on C3 axial; C8 on C7 equatorial; C11 on C12 equatorial; F16 on C15 equatorial; C3 on C7 equatorial; C13 on C12 equatorial; hydrogen bond O6-H···N2 2.04 Å", "energy_above_the_lowest_kcal_per_mol": 0.00}
{"conformer": "2", "shape": "C1-N2-C3-C4 30°; N2-C3-C4-C5 63°; C3-C4-C5-O6 86°; C4-C5-O6-H25 -81°; N2 on C3 equatorial; C4 on C3 axial; C8 on C7 equatorial; C11 on C12 equatorial; F16 on C15 equatorial; C3 on C7 equatorial; C13 on C12 equatorial", "energy_above_the_lowest_kcal_per_mol": 1.96}
{"conformer": "3", "shape": "C1-N2-C3-C4 178°; N2-C3-C4-C5 -8°; C3-C4-C5-O6 -63°; C4-C5-O6-H25 -66°; N2 on C3 equatorial; C4 on C3 axial; C8 on C7 equatorial; C11 on C12 equatorial; F16 on C15 equatorial; C3 on C7 equatorial; C13 on C12 equatorial; hydrogen bond N2-H···O6 2.11 Å", "energy_above_the_lowest_kcal_per_mol": 3.72}
{"conformer": "4", "shape": "C1-N2-C3-C4 176°; N2-C3-C4-C5 -74°; C3-C4-C5-O6 54°; C4-C5-O6-H25 177°; N2 on C3 equatorial; C4 on C3 axial; C8 on C7 equatorial; C11 on C12 equatorial; F16 on C15 equatorial; C3 on C7 equatorial; C13 on C12 equatorial; hydrogen bond N2-H···O6 2.09 Å", "energy_above_the_lowest_kcal_per_mol": 5.10}
{"conformer": "5", "shape": "C1-N2-C3-C4 -71°; N2-C3-C4-C5 169°; C3-C4-C5-O6 68°; C4-C5-O6-H25 69°; N2 on C3 equatorial; C4 on C3 axial; C8 on C7 equatorial; C11 on C12 equatorial; F16 on C15 equatorial; C3 on C7 equatorial; C13 on C12 equatorial", "energy_above_the_lowest_kcal_per_mol": 6.10}